Proton affinities, calculated (isolated molecules, 298.15 K, from a machine-learned potential, ±0.02 eV):

**O=CC(C=CCl)c1ccco1**

ion formed              atom  proton affinity (eV)
[OH+]=CC(C=CCl)c1ccco1  O     8.508

**O=CC(C=CO)CO**

ion formed        atom  proton affinity (eV)
OC=CC(C=[OH+])CO  O     8.790